## Proton affinities, calculated (isolated molecules, 298.15 K, ±0.5 kcal/mol)

### CS(=O)(=O)CC(=O)c1ccccc1

ion formed                    atom  proton affinity (kcal/mol)
CS(=O)(=O)CC(=[OH+])c1ccccc1  O     205.6
CS(=O)(=[OH+])CC(=O)c1ccccc1  O     194.3

### CS(=O)(=O)CC=O

ion formed          atom  proton affinity (kcal/mol)
CS(=O)(=[OH+])CC=O  O     191.7

### CS(=O)C(=O)CO

ion formed         atom  proton affinity (kcal/mol)
CS(=[OH+])C(=O)CO  O     209.9

### CS(=O)CC(=O)Br

ion formed          atom  proton affinity (kcal/mol)
CS(=[OH+])CC(=O)Br  O     206.2

### CS(=O)CC(=O)CCO

ion formed           atom  proton affinity (kcal/mol)
CS(=[OH+])CC(=O)CCO  O     215.6

### CS(=O)CC(=O)CO

ion formed          atom  proton affinity (kcal/mol)
CS(=[OH+])CC(=O)CO  O     210.4

### CS(=O)CC(=O)Cl

ion formed          atom  proton affinity (kcal/mol)
CS(=[OH+])CC(=O)Cl  O     206.2

### CS(=O)CC(=O)Oc1ccccc1

ion formed                 atom  proton affinity (kcal/mol)
CS(=[OH+])CC(=O)Oc1ccccc1  O     215.7

### CS(=O)CC(N)=O

ion formed         atom  proton affinity (kcal/mol)
CS(=[OH+])CC(N)=O  O     214.6
CS(=O)CC(N)=[OH+]  O     211.1

### CSC(=O)CB(O)O

ion formed         atom  proton affinity (kcal/mol)
CSC(=[OH+])CB(O)O  O     198.9
C[SH+]C(=O)CB(O)O  S     191.6

### CSC(=O)CC(=O)O

ion formed          atom  proton affinity (kcal/mol)
CSC(=[OH+])CC(=O)O  O     207.0
C[SH+]C(=O)CC(=O)O  S     189.9

### CSC(=O)CC(C)(C)C

ion formed            atom  proton affinity (kcal/mol)
CSC(=[OH+])CC(C)(C)C  O     200.9
C[SH+]C(=O)CC(C)(C)C  S     191.9